Reaction enthalpies from bond strengths (calculated, isolated molecules, 298.15 K, bond dissociation enthalpies in kJ/mol, from a machine-learned potential, ±3 kJ/mol)

O=C(NC(Br)C1CC1)c1ccccc1 + O → O=C(O)c1ccccc1 + NC(Br)C1CC1: ΔH 5.9 kJ/mol
  broken: C-N in O=C(NC(Br)C1CC1)c1ccccc1 396.5, O-H in O 496.4
  formed: C-O in O=C(O)c1ccccc1 458.3, N-H in NC(Br)C1CC1 428.7